Calculated positions (Å), relaxed molecules. Atoms in no particular order

H1: at (2.694, -2.131, 1.796)
C2: at (-1.047, -0.517, -0.631)
C3: at (0.922, -1.292, 0.765)
H4: at (0.907, -1.016, -1.364)
O5: at (-0.215, -2.683, -0.867)
C6: at (-0.767, 0.927, -0.326)
N7: at (-0.142, 3.609, 0.234)
H8: at (1.277, -0.279, 0.970)
O9: at (-1.992, -1.019, 0.289)
C10: at (-0.861, 2.862, 1.076)
C11: at (2.091, -2.222, 0.877)
C12: at (0.225, -1.365, -0.584)
H13: at (0.318, 1.288, -2.159)
C14: at (-0.027, 1.699, -1.219)
H15: at (-1.439, -0.595, -1.651)
C16: at (-1.196, 1.531, 0.848)
O17: at (2.391, -3.045, 0.039)
H18: at (0.220, -1.535, 1.569)
C19: at (0.258, 3.018, -0.896)
H20: at (0.571, -3.240, -0.860)
H21: at (-1.189, 3.356, 1.982)
H22: at (-2.042, -1.965, 0.124)
H23: at (0.832, 3.633, -1.576)
H24: at (-1.786, 0.979, 1.562)

SMILES: O=CC[C@@H](O)[C@@H](O)c1ccncc1

---

N1: at (1.319, 0.282, 1.525)
H2: at (-2.991, -1.496, -0.772)
C3: at (-2.108, -0.909, -0.716)
H4: at (-0.109, 1.536, -0.160)
C5: at (-1.108, -0.242, -0.648)
C6: at (1.184, -0.094, 0.292)
C7: at (0.124, 0.549, -0.559)
H8: at (1.728, -0.976, 0.005)
N9: at (1.444, 0.648, 2.597)
H10: at (0.519, 0.704, -1.563)

SMILES: C#CCC=[N+]=[N-]

---

H1: at (3.029, -0.174, -0.076)
C2: at (2.883, 0.632, -0.797)
H3: at (-1.619, -0.769, -1.621)
C4: at (-0.793, 1.346, 0.366)
O5: at (1.399, 1.613, 1.340)
C6: at (1.408, 0.927, -0.926)
F7: at (3.400, 0.265, -2.007)
O8: at (0.802, 0.882, -1.966)
H9: at (-1.135, 1.818, -0.553)
H10: at (-2.297, -3.091, -0.313)
C11: at (-1.293, -0.056, 0.401)
H12: at (3.402, 1.516, -0.426)
H13: at (-1.952, -2.493, 2.330)
O14: at (-1.391, -0.628, 1.634)
C15: at (-1.974, -2.163, 0.121)
C16: at (-1.812, -1.907, 1.441)
H17: at (-1.144, 1.900, 1.233)
C18: at (-1.628, -0.952, -0.562)
C19: at (0.717, 1.337, 0.381)

SMILES: O=C(CF)C(=O)Cc1ccco1

---

H1: at (2.960, -0.334, -0.627)
H2: at (0.576, -0.463, -1.106)
H3: at (-1.866, -0.761, -1.721)
H4: at (-1.509, -1.266, 0.990)
O5: at (-1.871, -1.400, -0.999)
C6: at (0.286, -0.912, -0.153)
S7: at (1.342, -0.174, 1.102)
H8: at (-2.826, 0.608, 0.140)
N9: at (-1.325, 1.399, -1.030)
O10: at (1.286, 1.306, 0.866)
C11: at (-1.738, 0.691, 0.163)
C12: at (-1.219, -0.750, 0.076)
H13: at (3.685, -0.276, 1.004)
C14: at (2.896, -0.708, 0.393)
H15: at (-1.870, 2.243, -1.140)
H16: at (2.953, -1.794, 0.422)
O17: at (-1.426, 1.316, 1.383)
H18: at (-0.355, 1.680, -0.937)
H19: at (0.511, -1.978, -0.180)
H20: at (-0.491, 1.573, 1.352)

SMILES: C[S@@](=O)C[C@H](O)[C@H](N)O